Heats of reaction (calculated, gas phase, 298.15 K, from a machine-learned potential, ±0.6 kcal/mol):

reaction	type	ΔH (kcal/mol)
C=CCC=CCC(C)C + C → C=CCC=CCC + CCC	exchange of groups with methane	4.9